Computed conformers (isolated molecules, atoms numbered as in the SMILES, hydrogens last, from a machine-learned potential, ±0.004 eV):

**COC[C@@H]1C(=O)NC(=O)[C@H]1c1ccc(Cl)cc1**

conformer,shape,relative energy (eV)
1,C1-O2-C3-C4 -172°; O2-C3-C4-C5 66°; C8-C10-C11-C12 44°,0.000
2,C1-O2-C3-C4 180°; O2-C3-C4-C5 -179°; C8-C10-C11-C12 5°,0.043
3,C1-O2-C3-C4 178°; O2-C3-C4-C5 179°; C8-C10-C11-C12 -150°,0.053

**COC[C@@H]1C(=O)NC(=O)[C@@H]1c1ccc(F)cc1**

conformer,shape,relative energy (eV)
1,C1-O2-C3-C4 173°; O2-C3-C4-C5 56°; C8-C10-C11-C12 156°,0.000
2,C1-O2-C3-C4 -172°; O2-C3-C4-C5 -170°; C8-C10-C11-C12 -36°,0.044

**COC[C@@H]1C(=O)NC(=O)[C@H]1c1ccc(F)cc1**

conformer,shape,relative energy (eV)
1,C1-O2-C3-C4 -172°; O2-C3-C4-C5 66°; C8-C10-C11-C12 42°,0.000
2,C1-O2-C3-C4 -173°; O2-C3-C4-C5 66°; C8-C10-C11-C12 52°,0.000
3,C1-O2-C3-C4 -178°; O2-C3-C4-C5 -179°; C8-C10-C11-C12 180°,0.043
4,C1-O2-C3-C4 179°; O2-C3-C4-C5 -180°; C8-C10-C11-C12 -157°,0.051

**COC[C@@H]1C(=O)NC(=O)[C@H]1c1ccccc1**

conformer,shape,relative energy (eV)
1,C1-O2-C3-C4 -174°; O2-C3-C4-C5 65°; C8-C10-C11-C12 45°,0.000
2,C1-O2-C3-C4 -173°; O2-C3-C4-C5 66°; C8-C10-C11-C12 40°,0.001
3,C1-O2-C3-C4 -175°; O2-C3-C4-C5 65°; C8-C10-C11-C12 -122°,0.002
4,C1-O2-C3-C4 72°; O2-C3-C4-C5 174°; C8-C10-C11-C12 -142°,0.058
5,C1-O2-C3-C4 179°; O2-C3-C4-C5 179°; C8-C10-C11-C12 39°,0.061